Electron affinities of radicals, computed (isolated molecules, 298.15 K, ±0.5 kcal/mol)

| radical | anion | electron affinity (kcal/mol) |
| --- | --- | --- |
| [NH]CCC(=O)c1cccc(Cl)c1 | [NH-]CCC(=O)c1cccc(Cl)c1 | 32.0 |
| CC(=O)N[C](O)C(=O)OCCN | CC(=O)N[C-](O)C(=O)OCCN | 32.8 |
| C#CN1CC[C](C(N)=O)C1 | C#CN1CC[C-](C(N)=O)C1 | 38.4 |
| N#C[CH]C1C=C1CCO | N#C[CH-]C1C=C1CCO | 38.9 |
| CS(=O)(=O)[C]1CN(c2ccccc2)CCO1 | CS(=O)(=O)[C-]1CN(c2ccccc2)CCO1 | 44.2 |
| [CH2]C(=O)NC(O)C(=O)OCCN | [CH2-]C(=O)NC(O)C(=O)OCCN | 48.3 |
| CC(=O)OCCC([CH]C=O)Cc1ccccc1 | CC(=O)OCCC([CH-]C=O)Cc1ccccc1 | 51.6 |
| [CH2]C(=O)OCCC(CC=O)Cc1ccccc1 | [CH2-]C(=O)OCCC(CC=O)Cc1ccccc1 | 52.1 |
| [C]#CN1CCC(C(N)=O)C1 | [C-]#CN1CCC(C(N)=O)C1 | 54.4 |
| [CH2]C(=O)c1ccn[nH]1 | [CH2-]C(=O)c1ccn[nH]1 | 54.9 |
| NC[CH]C(=O)c1cccc(Cl)c1 | NC[CH-]C(=O)c1cccc(Cl)c1 | 55.0 |
| C=CS(=O)(=O)[CH]COC | C=CS(=O)(=O)[CH-]COC | 56.3 |
| [CH2]S(=O)(=O)C1CN(c2ccccc2)CCO1 | [CH2-]S(=O)(=O)C1CN(c2ccccc2)CCO1 | 57.0 |
| N#CCC1C=C1CC[O] | N#CCC1C=C1CC[O-] | 58.5 |
| CC(=O)NC([O])C(=O)OCCN | CC(=O)NC([O-])C(=O)OCCN | 71.8 |
| C#CN1CCC(C([NH])=O)C1 | C#CN1CCC(C([NH-])=O)C1 | 73.1 |
| [NH]C(=O)c1ccc2ccc(C=O)cc2n1 | [NH-]C(=O)c1ccc2ccc(C=O)cc2n1 | 76.1 |
| CC(=O)[N]C(O)C(=O)OCCN | CC(=O)[N-]C(O)C(=O)OCCN | 78.6 |
| [C]#Cc1cc(C(F)(F)F)nc(Br)n1 | [C-]#Cc1cc(C(F)(F)F)nc(Br)n1 | 99.5 |